**Bond strengths (calculated, gas phase, 298.15 K, machine-learned potential, ±0.5 kcal/mol)**

C=CC1CCCC(C)N1:

{"bond": "C-H", "radicals_formed": "[CH]=CC1CCCC(C)N1 + [H]", "bond_dissociation_enthalpy_kcal_per_mol": 111.1}
{"bond": "C-H", "radicals_formed": "C=[C]C1CCCC(C)N1 + [H]", "bond_dissociation_enthalpy_kcal_per_mol": 109.3}
{"bond": "C-H", "radicals_formed": "[CH2]C1CCCC(C=C)N1 + [H]", "bond_dissociation_enthalpy_kcal_per_mol": 102.2}
{"bond": "C-H", "radicals_formed": "C=CC1[CH]CCC(C)N1 + [H]", "bond_dissociation_enthalpy_kcal_per_mol": 100.8}
{"bond": "C-H", "radicals_formed": "C=CC1CC[CH]C(C)N1 + [H]", "bond_dissociation_enthalpy_kcal_per_mol": 100.8}
{"bond": "C-H", "radicals_formed": "C=CC1C[CH]CC(C)N1 + [H]", "bond_dissociation_enthalpy_kcal_per_mol": 99.0}
{"bond": "N-H", "radicals_formed": "C=CC1CCCC(C)[N]1 + [H]", "bond_dissociation_enthalpy_kcal_per_mol": 96.1}
{"bond": "C-C", "radicals_formed": "[CH]=C + CC1CCC[CH]N1", "bond_dissociation_enthalpy_kcal_per_mol": 94.1}
{"bond": "C-H", "radicals_formed": "C=CC1CCC[C](C)N1 + [H]", "bond_dissociation_enthalpy_kcal_per_mol": 91.3}
{"bond": "C-C", "radicals_formed": "C=CC1CCC[CH]N1 + [CH3]", "bond_dissociation_enthalpy_kcal_per_mol": 83.9}
{"bond": "C-H", "radicals_formed": "C=C[C]1CCCC(C)N1 + [H]", "bond_dissociation_enthalpy_kcal_per_mol": 77.9}

FC(F)c1nn[nH]n1:

{"bond": "N-H", "radicals_formed": "FC(F)C1=N[N]N=N1 + [H]", "bond_dissociation_enthalpy_kcal_per_mol": 115.5}
{"bond": "C-C", "radicals_formed": "F[CH]F + [c]1nn[nH]n1", "bond_dissociation_enthalpy_kcal_per_mol": 111.6}
{"bond": "C-F", "radicals_formed": "[F] + F[CH]c1nn[nH]n1", "bond_dissociation_enthalpy_kcal_per_mol": 110.1}
{"bond": "C-H", "radicals_formed": "F[C](F)c1nn[nH]n1 + [H]", "bond_dissociation_enthalpy_kcal_per_mol": 97.9}

N#Cc1cocc1C#N:

{"bond": "C-C", "radicals_formed": "[C]#N + N#Cc1[c]coc1", "bond_dissociation_enthalpy_kcal_per_mol": 138.2}
{"bond": "C-H", "radicals_formed": "N#Cc1[c]occ1C#N + [H]", "bond_dissociation_enthalpy_kcal_per_mol": 122.3}

C=CC#CC:

{"bond": "C-C", "radicals_formed": "[CH]=C + [C]#CC", "bond_dissociation_enthalpy_kcal_per_mol": 137.1}
{"bond": "C-C", "radicals_formed": "[C]#CC=C + [CH3]", "bond_dissociation_enthalpy_kcal_per_mol": 123.8}
{"bond": "C-H", "radicals_formed": "[CH]=CC#CC + [H]", "bond_dissociation_enthalpy_kcal_per_mol": 112.9}
{"bond": "C-H", "radicals_formed": "C=[C]C#CC + [H]", "bond_dissociation_enthalpy_kcal_per_mol": 100.5}
{"bond": "C-H", "radicals_formed": "[CH2]C#CC=C + [H]", "bond_dissociation_enthalpy_kcal_per_mol": 87.7}

CCc1ccncc1S:

{"bond": "C-H", "radicals_formed": "CCc1[c]cncc1S + [H]", "bond_dissociation_enthalpy_kcal_per_mol": 112.7}
{"bond": "C-H", "radicals_formed": "CCc1c[c]ncc1S + [H]", "bond_dissociation_enthalpy_kcal_per_mol": 108.1}
{"bond": "C-H", "radicals_formed": "CCc1ccn[c]c1S + [H]", "bond_dissociation_enthalpy_kcal_per_mol": 106.9}
{"bond": "C-C", "radicals_formed": "[CH2]C + Sc1[c]ccnc1", "bond_dissociation_enthalpy_kcal_per_mol": 103.5}
{"bond": "C-H", "radicals_formed": "[CH2]Cc1ccncc1S + [H]", "bond_dissociation_enthalpy_kcal_per_mol": 101.7}
{"bond": "C-S", "radicals_formed": "CCc1[c]cncc1 + [SH]", "bond_dissociation_enthalpy_kcal_per_mol": 88.5}
{"bond": "C-H", "radicals_formed": "C[CH]c1ccncc1S + [H]", "bond_dissociation_enthalpy_kcal_per_mol": 88.0}
{"bond": "S-H", "radicals_formed": "CCc1ccncc1[S] + [H]", "bond_dissociation_enthalpy_kcal_per_mol": 80.5}
{"bond": "C-C", "radicals_formed": "[CH3] + [CH2]c1ccncc1S", "bond_dissociation_enthalpy_kcal_per_mol": 78.5}

C=CCNC(=O)CCN:

{"bond": "C-H", "radicals_formed": "[CH]=CCNC(=O)CCN + [H]", "bond_dissociation_enthalpy_kcal_per_mol": 110.9}
{"bond": "C-H", "radicals_formed": "C=[C]CNC(=O)CCN + [H]", "bond_dissociation_enthalpy_kcal_per_mol": 109.2}
{"bond": "N-H", "radicals_formed": "C=CC[N]C(=O)CCN + [H]", "bond_dissociation_enthalpy_kcal_per_mol": 108.5}
{"bond": "N-H", "radicals_formed": "C=CCNC(=O)CC[NH] + [H]", "bond_dissociation_enthalpy_kcal_per_mol": 100.3}
{"bond": "C-N", "radicals_formed": "C=CC[NH] + NCC[C]=O", "bond_dissociation_enthalpy_kcal_per_mol": 98.2}
{"bond": "C-H", "radicals_formed": "C=CCNC(=O)[CH]CN + [H]", "bond_dissociation_enthalpy_kcal_per_mol": 96.3}
{"bond": "C-C", "radicals_formed": "[CH]=C + [CH2]NC(=O)CCN", "bond_dissociation_enthalpy_kcal_per_mol": 92.9}
{"bond": "C-H", "radicals_formed": "C=CCNC(=O)C[CH]N + [H]", "bond_dissociation_enthalpy_kcal_per_mol": 92.3}
{"bond": "C-C", "radicals_formed": "C=CCN[C]=O + [CH2]CN", "bond_dissociation_enthalpy_kcal_per_mol": 90.2}
{"bond": "C-N", "radicals_formed": "[CH2]CC(=O)NCC=C + [NH2]", "bond_dissociation_enthalpy_kcal_per_mol": 87.8}
{"bond": "C-N", "radicals_formed": "[CH2]C=C + [NH]C(=O)CCN", "bond_dissociation_enthalpy_kcal_per_mol": 81.9}
{"bond": "C-C", "radicals_formed": "[CH2]C(=O)NCC=C + [CH2]N", "bond_dissociation_enthalpy_kcal_per_mol": 81.4}
{"bond": "C-H", "radicals_formed": "C=C[CH]NC(=O)CCN + [H]", "bond_dissociation_enthalpy_kcal_per_mol": 78.9}

C=CC1CCC(Cl)C1:

{"bond": "C-H", "radicals_formed": "[CH]=CC1CCC(Cl)C1 + [H]", "bond_dissociation_enthalpy_kcal_per_mol": 111.4}
{"bond": "C-H", "radicals_formed": "C=[C]C1CCC(Cl)C1 + [H]", "bond_dissociation_enthalpy_kcal_per_mol": 107.9}
{"bond": "C-H", "radicals_formed": "C=CC1[CH]CC(Cl)C1 + [H]", "bond_dissociation_enthalpy_kcal_per_mol": 97.5}
{"bond": "C-C", "radicals_formed": "[CH]=C + ClC1C[CH]CC1", "bond_dissociation_enthalpy_kcal_per_mol": 97.4}
{"bond": "C-H", "radicals_formed": "C=CC1C[CH]C(Cl)C1 + [H]", "bond_dissociation_enthalpy_kcal_per_mol": 96.3}
{"bond": "C-H", "radicals_formed": "C=CC1[CH]C(Cl)CC1 + [H]", "bond_dissociation_enthalpy_kcal_per_mol": 95.8}
{"bond": "C-H", "radicals_formed": "C=CC1CC[C](Cl)C1 + [H]", "bond_dissociation_enthalpy_kcal_per_mol": 94.9}
{"bond": "C-Cl", "radicals_formed": "C=CC1C[CH]CC1 + [Cl]", "bond_dissociation_enthalpy_kcal_per_mol": 82.9}
{"bond": "C-H", "radicals_formed": "C=C[C]1CCC(Cl)C1 + [H]", "bond_dissociation_enthalpy_kcal_per_mol": 81.6}